Electron affinities of radicals (computed, isolated molecules, 298.15 K, ±2 kJ/mol)

radical	anion	electron affinity (kJ/mol)
[CH2]S(=O)(=O)c1c[nH]c(C(C)C)n1	[CH2-]S(=O)(=O)c1c[nH]c(C(C)C)n1	202
CC(C)C1=NC(S(C)(=O)=O)=C[N]1	CC(C)c1nc(S(C)(=O)=O)c[n-]1	335
[O]B(O)c1sccc1F	[O-]B(O)c1sccc1F	333